Conformers of CP(C)c1cccc(NC(=O)N[C@H]2CN[C@@H]3CCC[C@H]3C2)c1, computed (gas phase, atoms numbered as in the SMILES, hydrogens last, ±0.1 kcal/mol):

conformer: shape, ΔE (kcal/mol)
1: C1-P2-C4-C5 -49°; C7-C8-N9-C10 9°; C8-N9-C10-O11 0°; N9-C10-N12-C13 170°; C10-N12-C13-C14 159°; N12 on C13 equatorial; C17 on C16 equatorial; C19 on C20 equatorial, 0.00
2: C1-P2-C4-C5 80°; C7-C8-N9-C10 -159°; C8-N9-C10-O11 -2°; N9-C10-N12-C13 170°; C10-N12-C13-C14 162°; N12 on C13 equatorial; C17 on C16 equatorial; C19 on C20 equatorial, 0.12
3: C1-P2-C4-C5 -173°; C7-C8-N9-C10 -166°; C8-N9-C10-O11 -3°; N9-C10-N12-C13 171°; C10-N12-C13-C14 158°; N12 on C13 equatorial; C17 on C16 equatorial; C19 on C20 equatorial, 0.19
4: C1-P2-C4-C5 -172°; C7-C8-N9-C10 161°; C8-N9-C10-O11 -1°; N9-C10-N12-C13 -172°; C10-N12-C13-C14 74°; N12 on C13 equatorial; C17 on C16 equatorial; C19 on C20 equatorial, 0.27
5: C1-P2-C4-C5 -4°; C7-C8-N9-C10 -3°; C8-N9-C10-O11 -2°; N9-C10-N12-C13 -171°; C10-N12-C13-C14 74°; N12 on C13 equatorial; C17 on C16 equatorial; C19 on C20 equatorial, 0.54